## Geometry, computed (gas phase, Å, at the energy minimum)

53
C18H31NO2S
H 0.482 -0.953 -3.630
H 1.967 -5.061 -0.468
C 0.427 3.379 2.759
H -4.005 -0.178 2.344
H -2.577 -0.908 1.593
C -2.919 -0.196 2.349
C 0.370 -2.002 -3.361
H -0.964 -1.489 -1.135
C 1.559 -4.054 -0.467
C -0.326 0.898 0.011
H 0.496 0.439 -1.908
O -1.021 -2.285 -3.486
C -0.199 0.505 1.481
H 0.949 -2.609 -4.066
C -0.318 4.697 0.817
H 0.236 -1.873 0.073
C 0.854 -2.296 -1.947
H 0.318 3.630 3.813
C -0.867 3.274 0.712
H 1.219 2.632 2.694
H -1.723 3.341 2.671
C 2.655 -2.969 -0.602
H 3.649 -3.402 -0.702
C 0.033 2.374 -0.133
C 0.539 0.026 -0.896
H 1.147 -4.306 -2.549
C 0.104 -1.436 -0.918
C -1.328 -3.644 -3.329
H 1.761 4.489 1.438
H -2.387 -3.762 -3.540
C 0.690 -3.800 -1.694
H 1.581 0.112 -0.565
H 0.839 0.648 1.800
H 2.657 -2.325 0.283
O -2.485 1.117 2.080
H 0.053 5.077 -0.135
C -1.110 1.343 2.373
H -2.571 -0.532 3.331
H -0.035 2.678 -1.181
H -0.737 -4.248 -4.025
H -0.421 -0.552 1.630
H 1.080 2.508 0.163
H -1.114 5.366 1.150
C -0.889 2.833 2.180
S -1.037 -4.297 -1.651
N 2.311 -2.227 -1.834
H -1.372 0.768 -0.287
C 0.780 4.614 1.895
H 0.824 5.525 2.488
H -0.932 1.075 3.424
H 2.641 -1.272 -1.789
H -1.874 3.255 0.292
H 0.990 -3.925 0.453
SMILES: CO[C@H]1C[C@H](CC[C@]23COCS[C@@H]2CCN3)C[C@@H]2CCC[C@@H]21